Calculated reaction enthalpies from bond strengths (gas phase, 298.15 K, bond dissociation enthalpies in kJ/mol, from a machine-learned potential, ±2 kJ/mol)

C#Cc1ncc(C#N)cn1 + chloromethane, CCl → propyne, C#CC + N#Cc1cnc(Cl)nc1
Broken: C-C in C#Cc1ncc(C#N)cn1 559.4, C-Cl in chloromethane, CCl 349.7
Formed: C-C in propyne, C#CC 528.0, C-Cl in N#Cc1cnc(Cl)nc1 391.5
ΔH = 909.1 - 919.5 = -10.4 kJ/mol